## Geometry, computed (isolated molecules, Å, at the energy minimum)

28
C12H12O4
O -1.0421 -3.3650 -1.3260
C -1.2283 -2.0018 -1.5582
O -1.1824 -2.6112 -3.8764
O 2.9031 -1.3912 0.8681
H 2.9558 1.0236 0.3995
H -1.6163 3.5268 1.0579
H -1.6564 -0.4035 -4.3027
H -0.2716 -0.0816 -1.0745
H 1.0308 -2.7316 -0.2258
C -1.3329 -1.7492 -3.0515
H -2.1783 -1.6757 -1.1188
C -0.9726 2.4077 2.7729
C 0.8715 0.8993 2.3999
H 0.0571 2.5259 -0.4531
H -0.1038 1.1593 4.2886
C 0.9262 1.2754 1.0571
O -1.6100 -0.4720 -3.3404
C 0.0211 2.2240 0.5864
H -1.7061 2.8436 3.4361
H 1.7522 0.9579 -0.8925
C -0.0723 1.4607 3.2512
H 1.5710 0.1637 2.7763
C -0.1324 -1.1504 -0.9747
C 2.0026 -0.8453 0.2592
C -0.9228 2.7899 1.4379
C 0.9260 -1.6619 -0.3437
H -0.9494 -3.7845 -2.1903
C 1.9603 0.6672 0.1377

Structure: O=C(/C=C/[C@H](O)C(=O)O)Cc1ccccc1

22
C7H12BrNS
H -0.2685 -1.4542 2.3551
S -1.8107 0.7430 1.1857
C 0.4111 -0.6517 2.0608
H 1.6115 0.7363 -2.0905
H 0.3684 1.7946 -0.4188
C -0.3056 0.6814 2.1875
H -0.7678 -1.8904 -0.2506
N 0.4102 -0.9740 -1.7402
C -1.1108 0.2538 -0.4024
C -0.2739 1.2913 -1.1427
C 0.5619 0.4488 -2.1310
H 0.3576 1.5054 1.9177
H -0.8928 2.0454 -1.6194
H -0.2422 -1.4077 -2.3793
H 0.2221 0.5799 -3.1558
C -0.1920 -0.9793 -0.4085
H 1.2571 -0.6688 2.7511
Br -2.6852 -0.1614 -1.5114
H 1.4937 -1.7997 0.5793
H 1.5954 -0.0694 0.3659
H -0.6537 0.8559 3.2051
C 0.9142 -0.8792 0.6424

Structure: Br[C@]12CCN[C@H]1CCCS2